**Computed conformers (isolated molecules, atoms numbered as in the SMILES, hydrogens last, ±0.004 eV)**

CC(=O)c1ncnnc1O[C@H]1CCO[C@@H]2CSCC[C@H]2O1

conformer: shape | relative energy (eV)
1: C1-C2-C4-N5 -28°; N8-C9-O10-C11 -6°; C9-O10-C11-C12 169°; O14 on C15 equatorial; O21 on C20 equatorial | 0.000
2: C1-C2-C4-N5 -112°; N8-C9-O10-C11 -6°; C9-O10-C11-C12 169°; O14 on C15 equatorial; O21 on C20 equatorial | 0.057
3: C1-C2-C4-N5 135°; N8-C9-O10-C11 -9°; C9-O10-C11-C12 170°; O14 on C15 equatorial; O21 on C20 equatorial | 0.057
4: C1-C2-C4-N5 36°; N8-C9-O10-C11 0°; C9-O10-C11-C12 80°; O14 on C15 equatorial; O21 on C20 equatorial | 0.190

CC(=O)c1ncnnc1O[C@H]1CCO[C@@H]2CSCC[C@@H]2O1

1: C1-C2-C4-N5 30°; N8-C9-O10-C11 -9°; C9-O10-C11-C12 169°; O14 on C15 axial; O21 on C20 equatorial | 0.000
2: C1-C2-C4-N5 26°; N8-C9-O10-C11 -4°; C9-O10-C11-C12 165°; O14 on C15 equatorial; O21 on C20 axial | 0.002
3: C1-C2-C4-N5 34°; N8-C9-O10-C11 -6°; C9-O10-C11-C12 86°; O14 on C15 equatorial; O21 on C20 axial | 0.042
4: C1-C2-C4-N5 -41°; N8-C9-O10-C11 -35°; C9-O10-C11-C12 172° | 0.067
5: C1-C2-C4-N5 22°; N8-C9-O10-C11 0°; C9-O10-C11-C12 77° | 0.121

C1CC[C@H]2C[C@H]3CCCC[C@]23CSC1

1: C5 on C6 equatorial; C12 on C11 axial; C4 on C11 equatorial | 0.000
2: C5 on C6 equatorial; C12 on C11 axial; C4 on C11 equatorial | 0.085
3: differs in other angles | 0.169
4: C5 on C6 equatorial; C12 on C11 axial; C4 on C11 equatorial | 0.275
5: C5 on C6 equatorial; C12 on C11 axial; C4 on C11 equatorial | 0.325

C1CC[C@H]2C[C@H]3CCCC[C@@]23CSC1

conformer: shape; relative energy (eV)
1: differs in other angles; 0.000
2: differs in other angles; 0.095
3: differs in other angles; 0.144
4: differs in other angles; 0.230